**Conformers of c1ccc2c(Sc3ccnnn3)cccc2c1, computed (gas phase, atoms numbered as in the SMILES, hydrogens last, ±0.4 kJ/mol)**

| conformer | shape | relative energy (kJ/mol) |
| --- | --- | --- |
| 1 | C4-C5-S6-C7 -74°; C5-S6-C7-C8 -4° | 0.0 |
| 2 | C4-C5-S6-C7 -77°; C5-S6-C7-C8 180° | 5.3 |